Calculated reaction thermochemistry (gas phase, 298.15 K, machine-learned potential, ±0.8 kcal/mol):

reaction: type | ΔH (kcal/mol)
O=c1ccn(C2CCC2)cc1 + ClCl ⇌ O=c1ccn(C2CCC2)cc1Cl + Cl: chlorination of the aromatic ring | -27.6
O=c1ccn(C2CCC2)cc1 + ClCl ⇌ O=c1ccn(C2CCC2)c(Cl)c1 + Cl: chlorination of the aromatic ring | -25.9
O=c1ccn(C2CCC2)cc1 + O[N+](=O)[O-] ⇌ O=c1ccn(C2CCC2)c([N+](=O)[O-])c1 + O: nitration of the aromatic ring with nitric acid | -22.0
O=c1ccn(C2CCC2)cc1 + [H][H] ⇌ CCCCn1ccc(=O)cc1: opening of the four-membered ring with hydrogen | -33.5
CCC1CCCCC1Br + ClCl ⇌ CC(Cl)C1CCCCC1Br + Cl: chlorination of a saturated carbon | -28.3
CCC1CCCCC1Br ⇌ CCC1C=CCCC1 + Br: loss of hydrogen bromide | 18.8
CCC1CCCCC1Br + ClCl ⇌ CCC1CCC(Cl)CC1Br + Cl: chlorination of a saturated carbon | -31.1
CCC1CCCCC1Br + C ⇌ CC + CC1CCCCC1Br: exchange of groups with methane | 2.4
CC(C)(C)CCCCCc1ccccc1 + O[N+](=O)[O-] ⇌ CC(C)(C)CCCCCc1ccc([N+](=O)[O-])cc1 + O: nitration of the aromatic ring with nitric acid | -31.2
CC(C)(C)CCCCCc1ccccc1 + C ⇌ CCC(C)(C)C + CCCCc1ccccc1: exchange of groups with methane | 2.8
CC(C)(C)CCCCCc1ccccc1 + C ⇌ CCCCC(C)(C)C + CCc1ccccc1: exchange of groups with methane | 3.0
CC(C)(C)CCCCCc1ccccc1 + ClCl ⇌ CC(C)(C)CC(Cl)CCCc1ccccc1 + Cl: chlorination of a saturated carbon | -31.5
C=CCNC=CC(C)(C)C + O ⇌ CC(O)CNC=CC(C)(C)C: addition of water to the C=C bond | -14.1
C=CCNC=CC(C)(C)C + C ⇌ C=C + CCNC=CC(C)(C)C: exchange of groups with methane | 4.5
C=CCNC=CC(C)(C)C + Br ⇌ C=CCNC(Br)CC(C)(C)C: addition of hydrogen bromide to the C=C bond | -18.5
C=CCNC=CC(C)(C)C + ClCl ⇌ C=CCNC=CC(C)(C)CCl + Cl: chlorination of a saturated carbon | -28.8
CN(C)c1ncc(C(N)=O)cc1S(N)(=O)=O + ClCl ⇌ CN(C)c1nc(Cl)c(C(N)=O)cc1S(N)(=O)=O + Cl: chlorination of the aromatic ring | -29.3
CN(C)c1ncc(C(N)=O)cc1S(N)(=O)=O + C ⇌ Cc1cnc(N(C)C)c(S(N)(=O)=O)c1 + NC=O: exchange of groups with methane | 5.5
CN(C)c1ncc(C(N)=O)cc1S(N)(=O)=O + ClCl ⇌ CN(CCl)c1ncc(C(N)=O)cc1S(N)(=O)=O + Cl: chlorination of a saturated carbon | -31.4
CN(C)c1ncc(C(N)=O)cc1S(N)(=O)=O + O ⇌ CN(C)c1ncc(C(=O)O)cc1S(N)(=O)=O + N: hydrolysis of the C(=O)-N bond | 0.2
C=Cc1ccc2c(-c3ccccc3)c[nH]c2c1 + Cl ⇌ ClCCc1ccc2c(-c3ccccc3)c[nH]c2c1: addition of hydrogen chloride to the C=C bond | -12.8
C=Cc1ccc2c(-c3ccccc3)c[nH]c2c1 + Br ⇌ BrCCc1ccc2c(-c3ccccc3)c[nH]c2c1: addition of hydrogen bromide to the C=C bond | -15.0
C=Cc1ccc2c(-c3ccccc3)c[nH]c2c1 + O ⇌ CC(O)c1ccc2c(-c3ccccc3)c[nH]c2c1: addition of water to the C=C bond | -9.8
C=Cc1ccc2c(-c3ccccc3)c[nH]c2c1 + O[N+](=O)[O-] ⇌ C=Cc1ccc2c(-c3ccccc3)c[nH]c2c1[N+](=O)[O-] + O: nitration of the aromatic ring with nitric acid | -29.6
CS(=O)(=O)C1CC(=O)N(O)C1 + ClCl ⇌ O=C1CC(S(=O)(=O)CCl)CN1O + Cl: chlorination of a saturated carbon | -21.9
CS(=O)(=O)C1CC(=O)N(O)C1 + ClCl ⇌ CS(=O)(=O)C1CC(=O)N(O)C1Cl + Cl: chlorination of a saturated carbon | -29.7